Bonds broken and formed (computed, gas phase, 298.15 K, bond dissociation enthalpies in kJ/mol, machine-learned potential, ±2 kJ/mol)

CCNC(=O)OCBr + hydrogen chloride (Cl) -> CCNCl + O=COCBr: ΔH 199.0 kJ/mol
  broken: N-C in CCNC(=O)OCBr 427.4, Cl-H in hydrogen chloride (Cl) 431.1
  formed: N-Cl in CCNCl 249.8, C-H in O=COCBr 409.7

O=CCC=CC(F)(F)F + water (O) -> O=CCO + C=CC(F)(F)F: ΔH 52.6 kJ/mol
  broken: C-C in O=CCC=CC(F)(F)F 397.7, O-H in water (O) 496.4
  formed: C-O in O=CCO 369.5, C-H in C=CC(F)(F)F 472.0

COC(C)=NCBr + water (O) -> methyl hydroperoxide (COO) + CC=NCBr: ΔH 316.7 kJ/mol
  broken: O-C in COC(C)=NCBr 414.3, O-H in water (O) 496.4
  formed: O-O in methyl hydroperoxide (COO) 184.3, C-H in CC=NCBr 409.7

CCNC(=O)NC + hydrogen chloride (Cl) -> CCNC(=O)NCl + methane (C): ΔH 106.6 kJ/mol
  broken: N-C in CCNC(=O)NC 371.4, Cl-H in hydrogen chloride (Cl) 431.1
  formed: N-Cl in CCNC(=O)NCl 257.9, C-H in methane (C) 438.0

COCC#CCC(=O)O + hydrogen chloride (Cl) -> O=C(O)Cl + CC#CCOC: ΔH 30.6 kJ/mol
  broken: C-C in COCC#CCC(=O)O 332.9, Cl-H in hydrogen chloride (Cl) 431.1
  formed: C-Cl in O=C(O)Cl 352.0, C-H in CC#CCOC 381.4